Calculated positions (pm), relaxed molecules. Atoms in the order of the SMILES, hydrogens last

| atom | x (pm) | y (pm) | z (pm) |
| --- | --- | --- | --- |
| C1 | 64.3 | 260.5 | 47.0 |
| S2 | 15.3 | 254.7 | -125.7 |
| C3 | -102.4 | 124.6 | -119.8 |
| C4 | -143.5 | 63.6 | -11.6 |
| C5 | -172.2 | -5.8 | 95.4 |
| C6 | -89.2 | -123.3 | 140.0 |
| O7 | 37.9 | -123.8 | 75.1 |
| C8 | 40.3 | -180.1 | -47.9 |
| C9 | 172.4 | -155.8 | -114.1 |
| O10 | -52.5 | -239.5 | -95.7 |
| H11 | 143.0 | 335.1 | 54.2 |
| H12 | -19.6 | 289.4 | 109.7 |
| H13 | 102.0 | 163.4 | 78.5 |
| H14 | -140.1 | 96.0 | -217.1 |
| H15 | -258.7 | 18.3 | 156.2 |
| H16 | -67.6 | -116.0 | 246.3 |
| H17 | -141.1 | -216.9 | 119.9 |
| H18 | 182.0 | -220.5 | -200.6 |
| H19 | 175.8 | -51.5 | -145.8 |
| H20 | 253.9 | -172.3 | -44.1 |

Bonds of each atom but hydrogen, with their lengths:
C1: S2 179.6, H11 108.7, H12 108.7, H13 108.8
S2: C1 179.6, C3 175.5
C3: S2 175.5, C4 130.8, H14 108.2
C4: C3 130.8, C5 130.7
C5: C4 130.7, C6 150.6, H15 108.4
C6: C5 150.6, O7 142.7, H16 108.7, H17 108.9
O7: C6 142.7, C8 135.3
C8: O7 135.3, C9 149.7, O10 120.1
C9: C8 149.7, H18 108.4, H19 109.1, H20 108.7
O10: C8 120.1

Double bonds: C3=C4, C4=C5, C8=O10

SMILES: CSC=C=CCOC(C)=O

---

| atom | x (pm) | y (pm) | z (pm) |
| --- | --- | --- | --- |
| C1 | -321.8 | -22.6 | 71.4 |
| C2 | -207.5 | 39.8 | 98.2 |
| C3 | -84.9 | 31.2 | 12.8 |
| F4 | -115.3 | -44.4 | -102.7 |
| N5 | 22.4 | -22.7 | 85.5 |
| C6 | 152.2 | -24.1 | 29.8 |
| C7 | 182.7 | 8.5 | -96.1 |
| N8 | 313.7 | 32.3 | -141.7 |
| H9 | -406.5 | -13.2 | 137.9 |
| H10 | -332.9 | -83.4 | -17.0 |
| H11 | -196.7 | 101.2 | 186.6 |
| H12 | -55.1 | 129.1 | -25.0 |
| H13 | -2.0 | -105.8 | 137.1 |
| H14 | 230.6 | -46.0 | 101.3 |
| H15 | 105.4 | 26.4 | -169.4 |
| H16 | 331.3 | -8.4 | -232.2 |
| H17 | 384.2 | 2.0 | -76.3 |

Bonds of each atom but hydrogen, with their lengths:
C1: C2 133.0, H9 108.1, H10 107.9
C2: C1 133.0, C3 149.7, H11 108.2
C3: C2 149.7, F4 141.3, N5 140.4, H12 109.1
F4: C3 141.3
N5: C3 140.4, C6 141.3, H13 100.8
C6: N5 141.3, C7 133.6, H14 108.3
C7: C6 133.6, N8 140.7, H15 108.0
N8: C7 140.7, H16 100.8, H17 100.8

Double bonds: C1=C2, C6=C7

SMILES: C=C[C@H](F)N/C=C/N

---

| atom | x (pm) | y (pm) | z (pm) |
| --- | --- | --- | --- |
| C1 | 192.7 | -150.6 | -112.9 |
| C2 | 97.2 | -113.4 | 0.2 |
| C3 | 177.5 | -102.0 | 130.5 |
| C4 | -5.8 | -225.6 | 16.5 |
| C5 | 31.3 | 20.0 | -26.4 |
| C6 | 63.5 | 108.4 | -121.8 |
| C7 | -13.2 | 237.4 | -109.0 |
| C8 | -68.2 | 228.0 | 34.1 |
| C9 | -80.7 | 77.1 | 59.7 |
| C10 | -218.1 | 26.0 | 11.7 |
| C11 | -326.6 | 79.2 | 94.1 |
| N12 | -409.9 | 122.8 | 161.6 |
| H13 | 239.8 | -246.4 | -91.2 |
| H14 | 139.9 | -159.4 | -207.8 |
| H15 | 271.6 | -76.3 | -124.2 |
| H16 | 226.3 | -197.0 | 152.7 |
| H17 | 254.1 | -25.1 | 121.8 |
| H18 | 113.3 | -76.8 | 214.9 |
| H19 | -71.0 | -208.0 | 102.1 |
| H20 | -67.3 | -236.3 | -73.0 |
| H21 | 45.7 | -320.2 | 33.5 |
| H22 | 136.3 | 91.4 | -199.7 |
| H23 | 49.8 | 325.1 | -123.6 |
| H24 | -93.1 | 243.5 | -183.4 |
| H25 | -162.3 | 281.2 | 48.7 |
| H26 | 5.0 | 269.7 | 103.2 |
| H27 | -69.8 | 52.5 | 165.4 |
| H28 | -234.5 | 57.2 | -91.6 |
| H29 | -223.7 | -82.5 | 14.1 |

Bonds of each atom but hydrogen, with their lengths:
C1: C2 152.6, H13 108.9, H14 109.0, H15 109.0
C2: C1 152.6, C3 153.5, C4 153.2, C5 151.1
C3: C2 153.5, H16 109.1, H17 108.9, H18 109.0
C4: C2 153.2, H19 109.0, H20 109.1, H21 109.0
C5: C2 151.1, C6 134.0, C9 152.4
C6: C5 134.0, C7 150.6, H22 108.0
C7: C6 150.6, C8 153.6, H23 109.0, H24 109.3
C8: C7 153.6, C9 153.6, H25 109.1, H26 109.0
C9: C5 152.4, C8 153.6, C10 154.3, H27 109.1
C10: C9 154.3, C11 146.3, H28 109.1, H29 108.7
C11: C10 146.3, N12 115.7
N12: C11 115.7

Double bond: C5=C6
Triple bond: C11#N12

SMILES: CC(C)(C)C1=CCC[C@H]1CC#N

---

| atom | x (pm) | y (pm) | z (pm) |
| --- | --- | --- | --- |
| C1 | -133.5 | -302.0 | 105.7 |
| C2 | -51.4 | -240.5 | 20.6 |
| C3 | -73.0 | -103.5 | -35.4 |
| C4 | 38.5 | -6.2 | 5.5 |
| C5 | 30.0 | 24.2 | 154.5 |
| C6 | 156.7 | 78.1 | 214.6 |
| O7 | 262.1 | 87.7 | 156.5 |
| C8 | 39.8 | 122.9 | -78.5 |
| C9 | 94.0 | 97.4 | -218.7 |
| C10 | -96.6 | 190.8 | -86.3 |
| H11 | -224.9 | -254.8 | 139.2 |
| H12 | -111.9 | -401.0 | 143.3 |
| H13 | 39.5 | -291.0 | -10.6 |
| H14 | -76.3 | -110.1 | -144.4 |
| H15 | -170.1 | -65.6 | -2.6 |
| H16 | 134.5 | -55.8 | -11.7 |
| H17 | -50.4 | 94.9 | 177.0 |
| H18 | 5.4 | -66.2 | 211.5 |
| H19 | 149.1 | 108.2 | 320.7 |
| H20 | 109.2 | 191.3 | -29.1 |
| H21 | 29.2 | 30.3 | -275.1 |
| H22 | 100.8 | 190.7 | -274.7 |
| H23 | 193.6 | 53.2 | -214.7 |
| H24 | -140.3 | 208.1 | 12.1 |
| H25 | -167.3 | 131.1 | -144.2 |
| H26 | -87.5 | 287.7 | -135.5 |

Bonds of each atom but hydrogen, with their lengths:
C1: C2 133.3, H11 108.2, H12 108.1
C2: C1 133.3, C3 149.6, H13 108.6
C3: C2 149.6, C4 153.5, H14 109.2, H15 109.3
C4: C3 153.5, C5 152.3, C8 154.0, H16 109.4
C5: C4 152.3, C6 150.2, H17 109.4, H18 109.7
C6: C5 150.2, O7 120.7, H19 110.5
O7: C6 120.7
C8: C4 154.0, C9 152.5, C10 152.6, H20 109.2
C9: C8 152.5, H21 109.0, H22 109.0, H23 109.0
C10: C8 152.6, H24 109.0, H25 109.2, H26 109.1

Double bonds: C1=C2, C6=O7

SMILES: C=CC[C@H](CC=O)C(C)C

---

| atom | x (pm) | y (pm) | z (pm) |
| --- | --- | --- | --- |
| O1 | -240.7 | 178.4 | -298.2 |
| B2 | -226.5 | 138.1 | -169.0 |
| O3 | -328.9 | 65.9 | -114.2 |
| C4 | -100.1 | 189.0 | -89.1 |
| C5 | -40.5 | 96.8 | 17.1 |
| C6 | 48.6 | -12.6 | -39.7 |
| Cl7 | -46.7 | -116.7 | -153.3 |
| C8 | 114.1 | -96.8 | 63.9 |
| C9 | 248.1 | -120.9 | 77.2 |
| C10 | 278.7 | -203.6 | 188.7 |
| C11 | 166.9 | -240.9 | 257.4 |
| S12 | 24.7 | -175.9 | 187.8 |
| H13 | -323.2 | 146.9 | -335.9 |
| H14 | -310.8 | 34.2 | -25.7 |
| H15 | -131.8 | 281.7 | -40.0 |
| H16 | -22.5 | 218.9 | -159.9 |
| H17 | -118.2 | 50.2 | 78.5 |
| H18 | 22.2 | 153.6 | 86.2 |
| H19 | 126.2 | 31.8 | -102.0 |
| H20 | 321.7 | -80.8 | 9.2 |
| H21 | 378.4 | -234.1 | 216.2 |
| H22 | 160.2 | -303.2 | 345.0 |

Bonds of each atom but hydrogen, with their lengths:
O1: B2 136.1, H13 96.0
B2: O1 136.1, O3 136.8, C4 158.0
O3: B2 136.8, H14 95.7
C4: B2 158.0, C5 152.7, H15 109.6, H16 109.2
C5: C4 152.7, C6 152.1, H17 109.4, H18 109.2
C6: C5 152.1, Cl7 181.2, C8 148.7, H19 109.0
Cl7: C6 181.2
C8: C6 148.7, C9 136.8, S12 172.0
C9: C8 136.8, C10 142.2, H20 107.9
C10: C9 142.2, C11 136.4, H21 107.8
C11: C10 136.4, S12 171.1, H22 107.7
S12: C8 172.0, C11 171.1

Aromatic bonds: C8:C9, C8:S12, C9:C10, C10:C11, C11:S12

SMILES: OB(O)CC[C@H](Cl)c1cccs1

---

| atom | x (pm) | y (pm) | z (pm) |
| --- | --- | --- | --- |
| C1 | -24.9 | -193.7 | 319.3 |
| C2 | -16.9 | -155.8 | 191.0 |
| C3 | -7.2 | -15.8 | 154.6 |
| C4 | 1.0 | 34.5 | 29.1 |
| C5 | 9.8 | 181.9 | 13.1 |
| O6 | 16.6 | 240.1 | -92.7 |
| O7 | 9.7 | 250.2 | 129.9 |
| P8 | 1.2 | -76.9 | -117.0 |
| C9 | 149.2 | -17.1 | -207.8 |
| C10 | -132.2 | -3.0 | -219.1 |
| H11 | -24.3 | -120.6 | 399.2 |
| H12 | -32.2 | -297.8 | 347.0 |
| H13 | -17.6 | -229.2 | 111.7 |
| H14 | -7.0 | 54.1 | 237.6 |
| H15 | 15.7 | 343.2 | 104.8 |
| H16 | 238.5 | -40.1 | -149.8 |
| H17 | 155.3 | -72.3 | -301.6 |
| H18 | 145.0 | 89.5 | -228.3 |
| H19 | -227.8 | -16.8 | -168.7 |
| H20 | -136.1 | -57.5 | -313.4 |
| H21 | -115.8 | 102.7 | -238.6 |

Bonds of each atom but hydrogen, with their lengths:
C1: C2 134.0, H11 108.3, H12 108.0
C2: C1 134.0, C3 145.0, H13 108.1
C3: C2 145.0, C4 135.5, H14 108.5
C4: C3 135.5, C5 148.5, P8 183.7
C5: C4 148.5, O6 120.9, O7 135.3
O6: C5 120.9
O7: C5 135.3, H15 96.5
P8: C4 183.7, C9 183.6, C10 183.5
C9: P8 183.6, H16 108.9, H17 109.0, H18 108.6
C10: P8 183.5, H19 108.9, H20 109.0, H21 108.7

Double bonds: C1=C2, C3=C4, C5=O6

SMILES: C=C/C=C(/C(=O)O)P(C)C